Reaction thermochemistry, computed (isolated molecules, 298.15 K, from a machine-learned potential, ±0.03 eV)

reaction: reaction enthalpy (eV) | ΔG (eV) | log10 K
N#Cc1c[nH]cc1N + chlorine, ClCl = N#Cc1c(N)c[nH]c1Cl + hydrogen chloride, Cl: -1.116 | -1.102 | 18.6
N#Cc1c[nH]cc1N + water, O = NC(=O)c1c[nH]cc1N: -0.811 | -0.300 | 5.1
N#Cc1c[nH]cc1N + chlorine, ClCl = N#Cc1c[nH]c(Cl)c1N + hydrogen chloride, Cl: -1.166 | -1.151 | 19.5
N#Cc1c[nH]cc1N + nitric acid, O[N+](=O)[O-] = N#Cc1c[nH]c([N+](=O)[O-])c1N + water, O: -1.504 | -1.425 | 24.1
C=Cn1ccnc1 + hydrogen chloride, Cl = CC(Cl)n1ccnc1: -0.612 | -0.152 | 2.6
C=Cn1ccnc1 + bromine, BrBr = BrCC(Br)n1ccnc1: -1.066 | -0.583 | 9.9
C=Cn1ccnc1 + chlorine, ClCl = C=Cn1cncc1Cl + hydrogen chloride, Cl: -1.085 | -1.073 | 18.1
C=Cn1ccnc1 + water, O = CC(O)n1ccnc1: -0.585 | -0.104 | 1.8
CS(=O)(=O)CC(=O)CF + methane, C = CC(=O)CF + dimethyl sulfone, CS(C)(=O)=O: -0.013 | -0.114 | 1.9
CS(=O)(=O)CC(=O)CF + water, O = CS(=O)(=O)CC(O)(O)CF: -0.500 | 0.039 | -0.7
CS(=O)(=O)CC(=O)CF + hydroxylamine, NO = CS(=O)(=O)CC(CF)=NO + water, O: -0.592 | -0.508 | 8.6
CS(=O)(=O)CC(=O)CF + methane, C = CCS(C)(=O)=O + O=CCF: 0.317 | 0.200 | -3.4
Fc1cc(Cl)on1 + nitric acid, O[N+](=O)[O-] = O=[N+]([O-])c1c(F)noc1Cl + water, O: -0.756 | -0.702 | 11.9
Fc1cc(Cl)on1 + chlorine, ClCl = Fc1noc(Cl)c1Cl + hydrogen chloride, Cl: -0.968 | -0.953 | 16.1